Electron affinities of radicals (computed, gas phase, 298.15 K, machine-learned potential, ±2 kJ/mol)

radical,anion,electron affinity (kJ/mol)
[CH2]C(=O)CCOC(=O)OCC#CC,[CH2-]C(=O)CCOC(=O)OCC#CC,198.1